**Calculated reaction enthalpies from bond strengths (isolated molecules, 298.15 K, bond dissociation enthalpies in kcal/mol, ±0.6 kcal/mol)**

COC(=O)c1ncccc1S + OO → Oc1ncccc1S + COC(=O)O
Broken: C-C in COC(=O)c1ncccc1S 99.3, O-O in OO 50.1
Formed: C-O in Oc1ncccc1S 115.3, C-O in COC(=O)O 111.9
ΔH = 149.4 - 227.2 = -77.8 kcal/mol